# Electron affinities of radicals (computed, isolated molecules, 298.15 K, ±0.4 kcal/mol)

radical: anion | electron affinity (kcal/mol)
N#C[C](CN)CS: N#C[C-](CN)CS | 45.8
CC(C)c1cscc1[O]: CC(C)c1cscc1[O-] | 46.8
N#CC(CN)C[S]: N#CC(CN)C[S-] | 63.4